**Vibrations, calculated (isolated molecules, harmonic)**

C(#CCc1ccccc1)COc1ccccc1, C16H14O

Vibrational wavenumbers, cm⁻¹: 10, 17, 28, 61, 72, 130, 184, 215, 241, 278, 313, 321, 384, 411, 421, 431, 464, 513, 532, 585, 619, 627, 643, 703, 708, 739, 764, 789, 802, 821, 832, 862, 900, 907, 966, 977, 991, 996, 1008, 1014, 1019, 1038, 1045, 1049, 1065, 1102, 1107, 1161, 1170, 1172, 1198, 1201, 1213, 1237, 1258, 1295, 1304, 1336, 1344, 1361, 1371, 1403, 1473, 1487, 1491, 1504, 1533, 1534, 1633, 1637, 1651, 1654, 2316, 3036, 3036, 3077, 3120, 3168, 3181, 3183, 3191, 3191, 3198, 3204, 3206, 3211, 3221
Zero-point energy: 6.873 eV
Entropy at 298.15 K (vibrations below 60 cm^-1 counted as 60): 509.0 J/(mol K)
Rotational constants (GHz): 0.708, 0.322, 0.236

C=C[C@H]1NC[C@H](C)C[C@]1(Cl)C(=O)OC, C10H16ClNO2

Vibrational wavenumbers, cm⁻¹: 34, 71, 87, 107, 123, 162, 176, 185, 219, 230, 233, 259, 287, 315, 332, 347, 382, 410, 428, 441, 542, 578, 634, 686, 760, 777, 793, 872, 892, 897, 949, 953, 964, 986, 1009, 1014, 1052, 1064, 1096, 1126, 1150, 1183, 1184, 1188, 1201, 1223, 1252, 1295, 1314, 1321, 1327, 1334, 1342, 1362, 1394, 1408, 1415, 1467, 1478, 1482, 1492, 1497, 1503, 1505, 1507, 1509, 1694, 1768, 3014, 3028, 3032, 3041, 3051, 3067, 3083, 3087, 3104, 3111, 3143, 3150, 3165, 3185, 3238, 3503
Zero-point energy: 6.898 eV
Entropy at 298.15 K (vibrations below 60 cm^-1 counted as 60): 504.0 J/(mol K)
Rotational constants (GHz): 0.885, 0.483, 0.424

C=C[C@H]1NC[C@@H](C)C[C@]1(Cl)C(=O)OC, C10H16ClNO2

Vibrational wavenumbers, cm⁻¹: 29, 82, 92, 100, 135, 148, 156, 188, 217, 228, 248, 255, 273, 312, 334, 375, 388, 414, 465, 510, 542, 580, 673, 709, 742, 775, 802, 835, 896, 905, 949, 960, 963, 996, 1001, 1020, 1030, 1048, 1082, 1106, 1132, 1148, 1182, 1185, 1208, 1222, 1274, 1295, 1300, 1314, 1335, 1341, 1361, 1382, 1388, 1394, 1425, 1448, 1476, 1479, 1488, 1494, 1497, 1506, 1507, 1512, 1693, 1780, 3012, 3022, 3024, 3034, 3040, 3068, 3084, 3094, 3109, 3130, 3151, 3157, 3181, 3185, 3251, 3504
Zero-point energy: 6.904 eV
Entropy at 298.15 K (vibrations below 60 cm^-1 counted as 60): 501.7 J/(mol K)
Rotational constants (GHz): 0.800, 0.536, 0.429

F[C@H]1CC[C@H](C(F)(F)F)[C@@H]2CN[C@]3(F)CSCC[C@H]3[C@@]2(Cl)SC1, C14H19ClF5NS2

Vibrational wavenumbers, cm⁻¹: 35, 54, 68, 81, 93, 122, 133, 153, 172, 178, 188, 204, 210, 224, 232, 237, 248, 294, 303, 320, 325, 333, 339, 373, 388, 403, 412, 452, 484, 514, 527, 544, 552, 585, 610, 630, 642, 689, 697, 713, 728, 739, 751, 784, 804, 814, 830, 838, 858, 890, 895, 928, 942, 964, 998, 1016, 1028, 1042, 1055, 1072, 1087, 1093, 1104, 1123, 1150, 1154, 1163, 1183, 1201, 1210, 1224, 1233, 1251, 1260, 1262, 1274, 1276, 1298, 1322, 1330, 1333, 1346, 1354, 1363, 1379, 1385, 1392, 1394, 1403, 1407, 1419, 1425, 1441, 1460, 1466, 1474, 1490, 1492, 1507, 1511, 1522, 3028, 3037, 3053, 3054, 3055, 3059, 3062, 3068, 3070, 3074, 3094, 3100, 3107, 3107, 3114, 3114, 3126, 3132, 3551
Zero-point energy: 8.983 eV
Entropy at 298.15 K (vibrations below 60 cm^-1 counted as 60): 623.7 J/(mol K)
Rotational constants (GHz): 0.332, 0.163, 0.136

F[C@H]1CC[C@H](C(F)(F)F)[C@@H]2CN[C@@]3(F)CSCC[C@@H]3[C@]2(Cl)SC1, C14H19ClF5NS2

Vibrational wavenumbers, cm⁻¹: 53, 55, 58, 68, 92, 114, 127, 148, 166, 186, 191, 206, 226, 239, 250, 259, 269, 282, 291, 296, 327, 348, 360, 378, 395, 398, 409, 422, 478, 490, 525, 541, 556, 582, 595, 604, 657, 678, 692, 715, 739, 748, 759, 792, 807, 822, 827, 833, 875, 887, 931, 940, 945, 963, 967, 1023, 1031, 1053, 1066, 1080, 1088, 1098, 1116, 1122, 1140, 1159, 1179, 1181, 1192, 1205, 1217, 1219, 1236, 1241, 1263, 1267, 1282, 1299, 1307, 1317, 1323, 1332, 1345, 1360, 1369, 1372, 1376, 1394, 1406, 1414, 1420, 1424, 1448, 1458, 1473, 1482, 1483, 1488, 1502, 1510, 1516, 3036, 3038, 3045, 3050, 3054, 3055, 3058, 3063, 3066, 3082, 3102, 3110, 3112, 3112, 3118, 3122, 3125, 3150, 3541
Zero-point energy: 8.981 eV
Entropy at 298.15 K (vibrations below 60 cm^-1 counted as 60): 625.8 J/(mol K)
Rotational constants (GHz): 0.338, 0.151, 0.134

F[C@H]1CC[C@@H](C(F)(F)F)[C@H]2CN[C@]3(F)CSCC[C@H]3[C@]2(Cl)SC1, C14H19ClF5NS2

Vibrational wavenumbers, cm⁻¹: 47, 61, 70, 81, 106, 109, 142, 149, 156, 174, 188, 199, 208, 234, 248, 264, 273, 275, 295, 302, 330, 349, 350, 383, 388, 402, 443, 452, 490, 494, 501, 542, 562, 576, 608, 633, 663, 684, 690, 716, 749, 756, 778, 796, 814, 836, 837, 842, 852, 883, 907, 943, 950, 969, 1012, 1022, 1031, 1047, 1064, 1076, 1084, 1085, 1109, 1112, 1135, 1150, 1152, 1177, 1198, 1208, 1215, 1230, 1234, 1244, 1257, 1261, 1278, 1302, 1308, 1313, 1323, 1335, 1340, 1360, 1365, 1368, 1380, 1391, 1398, 1409, 1414, 1418, 1440, 1453, 1459, 1473, 1488, 1489, 1506, 1512, 1518, 3023, 3025, 3028, 3031, 3032, 3042, 3051, 3060, 3062, 3066, 3074, 3092, 3107, 3109, 3111, 3112, 3128, 3149, 3529
Zero-point energy: 8.972 eV
Entropy at 298.15 K (vibrations below 60 cm^-1 counted as 60): 621.6 J/(mol K)
Rotational constants (GHz): 0.326, 0.165, 0.134